**Calculated vibrations (gas phase, harmonic)**

**NC(=O)[C@@H]1C(=O)NC(=O)[C@@H]1[SiH3], C5H8N2O3Si**

Harmonic vibrations (cm^-1): 23, 61, 143, 157, 176, 229, 303, 318, 387, 392, 478, 503, 533, 588, 595, 625, 630, 648, 662, 694, 727, 784, 793, 902, 919, 925, 964, 991, 1008, 1092, 1134, 1154, 1193, 1234, 1265, 1295, 1359, 1386, 1397, 1633, 1761, 1789, 1832, 2247, 2271, 2306, 3050, 3082, 3538, 3622, 3696
Zero-point energy: 3.688 eV
Entropy at 298.15 K (vibrations below 60 cm^-1 counted as 60): 424.8 J/(mol K)
Rotational constants (GHz): 1.263, 0.994, 0.594

**NC(=O)[C@@H]1C(=O)NC(=O)[C@@H]1c1ccc(N)cc1, C11H11N3O3**

Harmonic vibrations (cm^-1): 19, 48, 56, 66, 117, 145, 161, 196, 248, 282, 290, 356, 378, 390, 398, 413, 422, 464, 503, 524, 588, 613, 624, 630, 647, 652, 670, 705, 721, 737, 787, 799, 823, 835, 852, 914, 920, 950, 965, 1004, 1032, 1066, 1096, 1139, 1150, 1188, 1207, 1219, 1225, 1240, 1298, 1304, 1313, 1354, 1360, 1370, 1377, 1396, 1476, 1561, 1625, 1636, 1658, 1676, 1766, 1792, 1843, 3038, 3126, 3162, 3174, 3182, 3192, 3551, 3569, 3620, 3672, 3710
Zero-point energy: 5.906 eV
Entropy at 298.15 K (vibrations below 60 cm^-1 counted as 60): 509.6 J/(mol K)
Rotational constants (GHz): 0.722, 0.365, 0.306

**NC(=O)[C@@H]1C(=O)NC(=O)[C@H]1c1ccccc1, C11H10N2O3**

Harmonic vibrations (cm^-1): 24, 43, 62, 80, 136, 139, 193, 235, 276, 291, 387, 407, 409, 470, 483, 494, 565, 597, 610, 626, 635, 650, 661, 683, 705, 710, 752, 775, 861, 870, 918, 927, 956, 986, 992, 1009, 1020, 1053, 1103, 1109, 1148, 1174, 1191, 1206, 1209, 1222, 1239, 1294, 1316, 1345, 1363, 1376, 1382, 1385, 1489, 1536, 1633, 1634, 1654, 1767, 1792, 1842, 3055, 3064, 3178, 3184, 3191, 3200, 3209, 3547, 3618, 3698
Zero-point energy: 5.458 eV
Entropy at 298.15 K (vibrations below 60 cm^-1 counted as 60): 483.0 J/(mol K)
Rotational constants (GHz): 0.832, 0.415, 0.319

**NC(=O)[C@@H]1C(=O)NC(=O)[C@@H]1c1cccs1, C9H8N2O3S**

Harmonic vibrations (cm^-1): 24, 49, 61, 73, 119, 146, 189, 250, 263, 320, 369, 383, 416, 469, 504, 546, 575, 591, 617, 634, 650, 663, 685, 707, 722, 748, 781, 783, 843, 865, 899, 914, 920, 1000, 1046, 1065, 1101, 1135, 1185, 1200, 1219, 1227, 1272, 1298, 1317, 1360, 1374, 1397, 1402, 1481, 1584, 1626, 1765, 1798, 1847, 3038, 3128, 3217, 3230, 3257, 3554, 3619, 3712
Zero-point energy: 4.540 eV
Entropy at 298.15 K (vibrations below 60 cm^-1 counted as 60): 480.0 J/(mol K)
Rotational constants (GHz): 0.742, 0.551, 0.424

**NC(=O)[C@@H]1C(=O)NC(=O)[C@H]1c1cccs1, C9H8N2O3S**

Harmonic vibrations (cm^-1): 30, 40, 60, 89, 136, 141, 202, 229, 267, 302, 388, 407, 459, 473, 496, 557, 578, 606, 614, 634, 648, 656, 661, 694, 714, 749, 763, 844, 851, 870, 909, 919, 941, 986, 1067, 1097, 1108, 1146, 1153, 1190, 1217, 1239, 1278, 1296, 1345, 1369, 1384, 1388, 1393, 1485, 1580, 1633, 1767, 1794, 1842, 3043, 3057, 3219, 3234, 3254, 3548, 3619, 3700
Zero-point energy: 4.548 eV
Entropy at 298.15 K (vibrations below 60 cm^-1 counted as 60): 478.0 J/(mol K)
Rotational constants (GHz): 0.830, 0.455, 0.328

**NC(=O)[C@@H]1CC(=O)NC1=O, C5H6N2O3**

Harmonic vibrations (cm^-1): 53, 59, 138, 217, 280, 387, 398, 472, 493, 553, 581, 613, 635, 645, 662, 690, 743, 847, 884, 961, 1005, 1087, 1143, 1178, 1202, 1242, 1289, 1308, 1366, 1379, 1383, 1475, 1634, 1774, 1793, 1848, 3075, 3091, 3145, 3552, 3622, 3701
Zero-point energy: 3.261 eV
Entropy at 298.15 K (vibrations below 60 cm^-1 counted as 60): 388.9 J/(mol K)
Rotational constants (GHz): 2.320, 1.097, 0.790